**Electron affinities of radicals (computed, isolated molecules, 298.15 K, ±0.6 kcal/mol)**

| radical | anion | electron affinity (kcal/mol) |
| --- | --- | --- |
| C=CC(CC(C=C)C1CC1)c1ccc([NH])cc1 | C=CC(CC(C=C)C1CC1)c1ccc([NH-])cc1 | 39.5 |